Proton affinities (calculated, gas phase, 298.15 K, from a machine-learned potential, ±0.4 kcal/mol):

CC(=C=O)c1ccco1

ion formed	atom	proton affinity (kcal/mol)
CC(=C=[OH+])c1ccco1	O	169.7

Clc1ccnnc1

ion formed	atom	proton affinity (kcal/mol)
Clc1cc[nH+]nc1	N	215.3
Clc1ccn[nH+]c1	N	213.3

CC(C)C(C)(N)O

ion formed	atom	proton affinity (kcal/mol)
CC(C)C(C)([NH3+])O	N	220.3

C#CCC(N)O

ion formed	atom	proton affinity (kcal/mol)
C#CCC([NH3+])O	N	214.5

CC=C=O

ion formed	atom	proton affinity (kcal/mol)
CC=C=[OH+]	O	163.6

C=CCSC=CN(C)C

ion formed	atom	proton affinity (kcal/mol)
C=CCSC=C[NH+](C)C	N	226.2
C=CC[SH+]C=CN(C)C	S	216.5

CC(=O)CC(S)N=O

ion formed	atom	proton affinity (kcal/mol)
CC(=[OH+])CC(S)N=O	O	199.4